# Geometry, computed (isolated molecules, Å, at the energy minimum)

## CC(C)(NN)c1cccc([C@H](N)C(F)(F)F)c1, C11H16F3N3

Rotational constants (GHz): 0.797, 0.290, 0.263

33
CC(C)(NN)c1cccc([C@H](N)C(F)(F)F)c1
C 1.0567 0.3279 3.1274
C 1.1286 0.6442 1.6312
C 2.5950 0.6582 1.1986
N 0.6095 1.9851 1.3181
N -0.7461 2.2353 1.6693
C 0.3690 -0.3678 0.7834
C 0.0070 -1.6257 1.2610
C -0.6531 -2.5350 0.4389
C -0.9659 -2.1954 -0.8690
C -0.6165 -0.9388 -1.3593
C -0.9878 -0.5526 -2.7706
N 0.0381 0.2760 -3.3810
C -2.2893 0.2376 -2.7873
F -2.2517 1.3302 -2.0291
F -2.5821 0.6294 -4.0381
F -3.3080 -0.5170 -2.3618
C 0.0496 -0.0372 -0.5354
H 0.0309 0.2440 3.4864
H 1.5630 -0.6077 3.3607
H 1.5555 1.1219 3.6838
H 3.0525 -0.3149 1.3710
H 2.6708 0.9033 0.1411
H 3.1507 1.4048 1.7699
H 1.1692 2.6719 1.8063
H -1.0200 1.7133 2.4957
H -1.3220 1.9102 0.9042
H 0.2330 -1.9114 2.2778
H -0.9238 -3.5081 0.8237
H -1.4861 -2.8987 -1.5060
H -1.2161 -1.4670 -3.3303
H 0.9356 -0.1817 -3.3055
H -0.1577 0.4247 -4.3613
H 0.3116 0.9410 -0.9137

## OB(O)Oc1noc(O)n1, C2H3BN2O5

Rotational constants (GHz): 4.799, 0.723, 0.629

13
OB(O)Oc1noc(O)n1
O 1.0167 -3.1487 0.4238
B 1.0177 -1.7975 0.4695
O 2.0208 -1.0991 1.0405
O -0.1131 -1.2205 -0.1261
C -0.3240 0.0802 -0.1819
N 0.4974 0.9821 0.2940
O -0.1630 2.1973 -0.0007
C -1.2804 1.8372 -0.6095
O -2.0651 2.8246 -0.9802
N -1.4623 0.5650 -0.7639
H 1.8004 -3.5138 0.8360
H 1.8922 -0.1419 1.0035
H -2.8372 2.4353 -1.4051

## C=CC[C@](O)(NC(C)=O)OC, C7H13NO3

Rotational constants (GHz): 1.212, 0.947, 0.636

24
C=CC[C@](O)(NC(C)=O)OC
C 1.2519 0.8397 2.8213
C 1.0995 1.2311 1.5566
C 1.4922 0.3980 0.3791
C 0.3316 0.1483 -0.5813
O -0.0103 1.3566 -1.1640
N -0.7866 -0.4131 0.1481
C -2.0557 -0.4106 -0.3249
C -3.0722 -1.1338 0.5177
O -2.3690 0.1441 -1.3714
O 0.6559 -0.8308 -1.5428
C 1.6786 -0.4633 -2.4546
H 0.9570 1.4714 3.6463
H 1.6913 -0.1202 3.0624
H 0.6605 2.1960 1.3348
H 2.2668 0.9065 -0.1953
H 1.8864 -0.5667 0.7024
H -0.8811 1.2057 -1.5754
H -0.5972 -0.8487 1.0321
H -3.9488 -0.5013 0.6252
H -3.3710 -2.0362 -0.0125
H -2.6929 -1.4079 1.4993
H 1.6629 -1.2131 -3.2392
H 1.4885 0.5186 -2.8844
H 2.6616 -0.4701 -1.9796